Conformers (computed, isolated molecules, atoms numbered as in the SMILES, hydrogens last, machine-learned potential, ±0.1 kcal/mol):

**CO[C@H]1CC[C@@H](CC(=O)c2ccccc2OCCF)C1**

conformer: shape | ΔE (kcal/mol)
1: C1-O2-C3-C4 174°; C5-C6-C7-C8 176°; C6-C7-C8-O9 -122°; C7-C8-C10-C11 -145°; C14-C15-O16-C17 8° | 0.00
2: C1-O2-C3-C4 76°; C5-C6-C7-C8 -66°; C6-C7-C8-O9 -8°; C7-C8-C10-C11 -171°; C14-C15-O16-C17 0° | 0.19
3: C1-O2-C3-C4 68°; C5-C6-C7-C8 63°; C6-C7-C8-O9 -17°; C7-C8-C10-C11 -154°; C14-C15-O16-C17 6° | 2.67
4: C1-O2-C3-C4 77°; C5-C6-C7-C8 -175°; C6-C7-C8-O9 9°; C7-C8-C10-C11 -137°; C14-C15-O16-C17 -106° | 2.74
5: C1-O2-C3-C4 69°; C5-C6-C7-C8 -66°; C6-C7-C8-O9 -16°; C7-C8-C10-C11 -159°; C14-C15-O16-C17 -8° | 2.77

**COC(C=O)(C[SiH3])OC**

1: C1-O2-C3-C4 -56°; O2-C3-C4-O5 -32°; O2-C3-C6-Si7 59°; O2-C3-O8-C9 60° | 0.00
2: C1-O2-C3-C4 -177°; O2-C3-C4-O5 -148°; O2-C3-C6-Si7 101°; O2-C3-O8-C9 57° | 0.24
3: C1-O2-C3-C4 179°; O2-C3-C4-O5 -164°; O2-C3-C6-Si7 -100°; O2-C3-O8-C9 -60° | 0.40
4: C1-O2-C3-C4 178°; O2-C3-C4-O5 -134°; O2-C3-C6-Si7 -168°; O2-C3-O8-C9 -57° | 0.55
5: C1-O2-C3-C4 63°; O2-C3-C4-O5 -131°; O2-C3-C6-Si7 174°; O2-C3-O8-C9 -61° | 0.88

**O=C(O)C[C@H]1N[C@@H]1c1ccc([N+](=O)[O-])cc1**

1: O1-C2-O3-H17 1°; O1-C2-C4-C5 52°; C2-C4-C5-N6 -44°; N6-C7-C8-C9 -13°; C10-C11-N12-O13 -1°; hydrogen bond N6-H···O1 2.16 Å | 0.00
2: O1-C2-O3-H17 1°; O1-C2-C4-C5 13°; C2-C4-C5-N6 -153°; N6-C7-C8-C9 0°; C10-C11-N12-O13 -1° | 0.80
3: O1-C2-O3-H17 0°; O1-C2-C4-C5 0°; C2-C4-C5-N6 -153°; N6-C7-C8-C9 -128°; C10-C11-N12-O13 0° | 1.00

**NC[C@H]1CCS[C@H](S(N)(=O)=O)C1**

1: H13-N1-C2-C3 81°; N1-C2-C3-C4 176°; S6-C7-S8-N9 -180°; C7-S8-N9-H23 -125°; C2 on C3 equatorial; S8 on C7 axial | 0.00
2: H13-N1-C2-C3 177°; N1-C2-C3-C4 -178°; S6-C7-S8-N9 53°; C7-S8-N9-H23 70° | 2.42
3: H13-N1-C2-C3 -168°; N1-C2-C3-C4 176°; S6-C7-S8-N9 62°; C7-S8-N9-H23 -107°; C2 on C3 axial; S8 on C7 equatorial | 2.83
4: H13-N1-C2-C3 -69°; N1-C2-C3-C4 68°; S6-C7-S8-N9 55°; C7-S8-N9-H23 -100° | 3.71
5: H13-N1-C2-C3 -81°; N1-C2-C3-C4 -70°; S6-C7-S8-N9 45°; C7-S8-N9-H23 64° | 4.05

**NC[C@H]1CCS[C@@H](S(N)(=O)=O)C1**

1: H13-N1-C2-C3 72°; N1-C2-C3-C4 64°; S6-C7-S8-N9 66°; C7-S8-N9-H23 126°; C2 on C3 equatorial; S8 on C7 equatorial | 0.00
2: H13-N1-C2-C3 74°; N1-C2-C3-C4 64°; S6-C7-S8-N9 -63°; C7-S8-N9-H23 106°; C2 on C3 equatorial; S8 on C7 equatorial | 0.09
3: H13-N1-C2-C3 170°; N1-C2-C3-C4 170°; S6-C7-S8-N9 -57°; C7-S8-N9-H23 98° | 0.42
4: H13-N1-C2-C3 -73°; N1-C2-C3-C4 170°; S6-C7-S8-N9 -53°; C7-S8-N9-H23 -72° | 0.51
5: H13-N1-C2-C3 78°; N1-C2-C3-C4 -62°; S6-C7-S8-N9 66°; C7-S8-N9-H23 121°; C2 on C3 equatorial; S8 on C7 equatorial | 0.57

**CC(=O)Cc1ccc(Cc2ccccc2)cc1**

1: C1-C2-C4-C5 72°; C2-C4-C5-C6 -114°; C7-C8-C9-C10 -63°; C8-C9-C10-C11 -52° | 0.00
2: C1-C2-C4-C5 -63°; C2-C4-C5-C6 110°; C7-C8-C9-C10 -57°; C8-C9-C10-C11 -64° | 0.00
3: C1-C2-C4-C5 -75°; C2-C4-C5-C6 -70°; C7-C8-C9-C10 106°; C8-C9-C10-C11 114° | 0.01
4: C1-C2-C4-C5 -58°; C2-C4-C5-C6 111°; C7-C8-C9-C10 -121°; C8-C9-C10-C11 60° | 0.06
5: C1-C2-C4-C5 -60°; C2-C4-C5-C6 -68°; C7-C8-C9-C10 -52°; C8-C9-C10-C11 -62° | 0.09